## Bonds broken and formed (calculated, isolated molecules, 298.15 K, bond dissociation enthalpies in kJ/mol, from a machine-learned potential, ±2 kJ/mol)

COc1ccc(C(=O)O)nc1 + hydrogen bromide, Br → COc1ccc(Br)nc1 + formic acid, O=CO
Broken: C-C in COc1ccc(C(=O)O)nc1 436.7, Br-H in hydrogen bromide, Br 364.7
Formed: C-Br in COc1ccc(Br)nc1 326.7, C-H in formic acid, O=CO 411.6
ΔH = 801.4 - 738.3 = 63.1 kJ/mol

CC(=O)NC(C(=O)O)c1ccccc1 + chloromethane, CCl → methane, C + CC(=O)NC(C(=O)O)c1cccc(Cl)c1
Broken: H-C in CC(=O)NC(C(=O)O)c1ccccc1 471.7, C-Cl in chloromethane, CCl 349.7
Formed: H-C in methane, C 438.0, C-Cl in CC(=O)NC(C(=O)O)c1cccc(Cl)c1 405.4
ΔH = 821.4 - 843.4 = -22.0 kJ/mol